# Computed conformers (isolated molecules, atoms numbered as in the SMILES, hydrogens last, machine-learned potential, ±0.4 kJ/mol)

## C[Si](C)(C)[C@@H]1CCCC[C@H]1S

| conformer | shape | energy above the lowest (kJ/mol) |
| --- | --- | --- |
| 1 | C1-Si2-C5-C6 -155°; C9-C10-S11-H31 -53°; Si2 on C5 equatorial; S11 on C10 equatorial | 0.00 |
| 2 | C1-Si2-C5-C6 83°; C9-C10-S11-H31 -166°; Si2 on C5 equatorial; S11 on C10 equatorial | 4.30 |
| 3 | C1-Si2-C5-C6 -161°; C9-C10-S11-H31 -56°; Si2 on C5 axial; S11 on C10 axial | 8.31 |
| 4 | C1-Si2-C5-C6 -162°; C9-C10-S11-H31 -174°; Si2 on C5 axial; S11 on C10 axial | 8.81 |
| 5 | C1-Si2-C5-C6 55°; C9-C10-S11-H31 -63° | 21.04 |

## CC[C@@H](O)/C=C/c1ccco1

| conformer | shape | energy above the lowest (kJ/mol) |
| --- | --- | --- |
| 1 | C1-C2-C3-O4 173°; C2-C3-O4-H18 173°; C2-C3-C5-C6 121°; C5-C6-C7-C8 179° | 0.00 |
| 2 | C1-C2-C3-O4 63°; C2-C3-O4-H18 -176°; C2-C3-C5-C6 -108°; C5-C6-C7-C8 -178° | 1.39 |
| 3 | C1-C2-C3-O4 -63°; C2-C3-O4-H18 175°; C2-C3-C5-C6 116°; C5-C6-C7-C8 178° | 3.29 |
| 4 | C1-C2-C3-O4 -64°; C2-C3-O4-H18 64°; C2-C3-C5-C6 -135°; C5-C6-C7-C8 178° | 4.12 |
| 5 | C1-C2-C3-O4 172°; C2-C3-O4-H18 175°; C2-C3-C5-C6 121°; C5-C6-C7-C8 1° | 4.82 |

## CC[C@@H](O)/C=C\c1ccco1

| conformer | shape | energy above the lowest (kJ/mol) |
| --- | --- | --- |
| 1 | C1-C2-C3-O4 63°; C2-C3-O4-H18 -171°; C2-C3-C5-C6 162°; C5-C6-C7-C8 -169° | 0.00 |
| 2 | C1-C2-C3-O4 173°; C2-C3-O4-H18 179°; C2-C3-C5-C6 108°; C5-C6-C7-C8 177° | 0.55 |
| 3 | C1-C2-C3-O4 62°; C2-C3-O4-H18 -175°; C2-C3-C5-C6 93°; C5-C6-C7-C8 175° | 0.74 |
| 4 | C1-C2-C3-O4 -64°; C2-C3-O4-H18 -177°; C2-C3-C5-C6 93°; C5-C6-C7-C8 173° | 3.33 |
| 5 | C1-C2-C3-O4 -56°; C2-C3-O4-H18 -170°; C2-C3-C5-C6 165°; C5-C6-C7-C8 -172° | 3.53 |

## COCC[C@@H](CC=O)C(F)(F)F

| conformer | shape | energy above the lowest (kJ/mol) |
| --- | --- | --- |
| 1 | C1-O2-C3-C4 177°; O2-C3-C4-C5 66°; C3-C4-C5-C6 -67°; C4-C5-C6-C7 -69°; C5-C6-C7-O8 -8° | 0.00 |
| 2 | C1-O2-C3-C4 180°; O2-C3-C4-C5 -64°; C3-C4-C5-C6 81°; C4-C5-C6-C7 -147°; C5-C6-C7-O8 12° | 1.23 |
| 3 | C1-O2-C3-C4 177°; O2-C3-C4-C5 -53°; C3-C4-C5-C6 174°; C4-C5-C6-C7 -74°; C5-C6-C7-O8 -6° | 3.44 |
| 4 | C1-O2-C3-C4 -178°; O2-C3-C4-C5 -169°; C3-C4-C5-C6 166°; C4-C5-C6-C7 -76°; C5-C6-C7-O8 -7° | 3.99 |
| 5 | C1-O2-C3-C4 178°; O2-C3-C4-C5 51°; C3-C4-C5-C6 59°; C4-C5-C6-C7 -170°; C5-C6-C7-O8 -144° | 4.58 |

## C=C(O)CO/C=C\c1ccc(C#N)cc1

| conformer | shape | energy above the lowest (kJ/mol) |
| --- | --- | --- |
| 1 | C1-C2-O3-H18 2°; C1-C2-C4-O5 5°; C2-C4-O5-C6 79°; C4-O5-C6-C7 -172°; C6-C7-C8-C9 178° | 0.00 |
| 2 | C1-C2-O3-H18 -2°; C1-C2-C4-O5 -3°; C2-C4-O5-C6 -80°; C4-O5-C6-C7 167°; C6-C7-C8-C9 -177° | 0.03 |
| 3 | C1-C2-O3-H18 -164°; C1-C2-C4-O5 136°; C2-C4-O5-C6 -70°; C4-O5-C6-C7 177°; C6-C7-C8-C9 6° | 0.31 |
| 4 | C1-C2-O3-H18 -161°; C1-C2-C4-O5 137°; C2-C4-O5-C6 166°; C4-O5-C6-C7 171°; C6-C7-C8-C9 177° | 3.59 |
| 5 | C1-C2-O3-H18 -1°; C1-C2-C4-O5 -5°; C2-C4-O5-C6 170°; C4-O5-C6-C7 173°; C6-C7-C8-C9 -7° | 4.17 |

## OCc1ccc(C2CCC2)o1

| conformer | shape | energy above the lowest (kJ/mol) |
| --- | --- | --- |
| 1 | H12-O1-C2-C3 57°; O1-C2-C3-C4 113°; C5-C6-C7-C8 128° | 0.00 |
| 2 | H12-O1-C2-C3 56°; O1-C2-C3-C4 107°; C5-C6-C7-C8 125° | 0.02 |
| 3 | H12-O1-C2-C3 57°; O1-C2-C3-C4 113°; C5-C6-C7-C8 52° | 5.22 |
| 4 | H12-O1-C2-C3 -55°; O1-C2-C3-C4 -112°; C5-C6-C7-C8 -131° | 5.37 |
| 5 | H12-O1-C2-C3 -175°; O1-C2-C3-C4 4°; C5-C6-C7-C8 129° | 7.77 |